Calculated reaction enthalpies from bond strengths (gas phase, 298.15 K, bond dissociation enthalpies in kcal/mol, ±0.6 kcal/mol)

O=C(NC(Cl)C(=O)O)c1ccccc1 + C -> CC(=O)c1ccccc1 + NC(Cl)C(=O)O; broken C-N in O=C(NC(Cl)C(=O)O)c1ccccc1 98.3, C-H in C 104.7; formed C-C in CC(=O)c1ccccc1 84.9, N-H in NC(Cl)C(=O)O 106.5; ΔH 203.0 - 191.4 = 11.6 kcal/mol

O=C(NC(Cl)CO)c1ccccc1 + [H][H] -> NC(Cl)CO + O=Cc1ccccc1; broken N-C in O=C(NC(Cl)CO)c1ccccc1 97.1, H-H in [H][H] 104.1; formed N-H in NC(Cl)CO 104.6, C-H in O=Cc1ccccc1 90.9; ΔH 201.2 - 195.5 = 5.7 kcal/mol

O=C(NC(Cl)[N+](=O)[O-])c1ccccc1 + C -> CC(Cl)[N+](=O)[O-] + NC(=O)c1ccccc1; broken C-N in O=C(NC(Cl)[N+](=O)[O-])c1ccccc1 90.6, C-H in C 104.7; formed C-C in CC(Cl)[N+](=O)[O-] 87.5, N-H in NC(=O)c1ccccc1 110.4; ΔH 195.3 - 197.9 = -2.6 kcal/mol